# Computed bond lengths and angles of COCCOCc1ccc(OC)cc1 (isolated molecules, atoms numbered as in the SMILES, hydrogens last)

{"bond": "C1-O2", "length_angstrom": 1.408}
{"bond": "O2-C3", "length_angstrom": 1.414}
{"bond": "C3-C4", "length_angstrom": 1.511}
{"bond": "C4-O5", "length_angstrom": 1.413}
{"bond": "O5-C6", "length_angstrom": 1.427}
{"bond": "C6-C7", "length_angstrom": 1.503}
{"bond": "C7:C8", "length_angstrom": 1.387}
{"bond": "C8:C9", "length_angstrom": 1.397}
{"bond": "C9:C10", "length_angstrom": 1.390}
{"bond": "C10-O11", "length_angstrom": 1.361}
{"bond": "O11-C12", "length_angstrom": 1.413}
{"bond": "C10:C13", "length_angstrom": 1.398}
{"bond": "C13:C14", "length_angstrom": 1.382}
{"bond": "C14:C7", "length_angstrom": 1.399}

{"angle": "C1-O2-C3", "value_degrees": 111.4}
{"angle": "O2-C3-C4", "value_degrees": 110.1}
{"angle": "C3-C4-O5", "value_degrees": 114.0}
{"angle": "C4-O5-C6", "value_degrees": 114.8}
{"angle": "O5-C6-C7", "value_degrees": 112.9}
{"angle": "C6-C7-C8", "value_degrees": 121.2}
{"angle": "C6-C7-C14", "value_degrees": 120.4}
{"angle": "C8-C7-C14", "value_degrees": 118.4}
{"angle": "C7-C8-C9", "value_degrees": 121.5}
{"angle": "C8-C9-C10", "value_degrees": 119.3}
{"angle": "C9-C10-O11", "value_degrees": 124.5}
{"angle": "C9-C10-C13", "value_degrees": 119.9}
{"angle": "O11-C10-C13", "value_degrees": 115.6}
{"angle": "C10-O11-C12", "value_degrees": 116.8}